# Calculated enthalpies of isomers of C9H17NO (isolated molecules, 298.15 K, ±0.2 kcal/mol)

isomer	enthalpy above the lowest of these (kcal/mol)
C=C[C@H](CN)C[C@H](C=C)OC	0.0
C=C[C@H](CN)C[C@@H](C=C)OC	0.0